## Bond strengths (calculated, isolated molecules, 298.15 K, some bonds left out, ±0.5 kcal/mol)

### C#CNC(COC)C(=O)O

bond,radicals formed,bond dissociation enthalpy (kcal/mol)
C-N,[C]#C + COCC([NH])C(=O)O,117.0
C-N,C#C[NH] + COC[CH]C(=O)O,63.9
C-C,C#CN[CH]C(=O)O + [CH2]OC,68.5
C-O,C#CNC([CH2])C(=O)O + methoxy radical (C[O]),87.2
C-O,C#CNC(C[O])C(=O)O + methyl radical ([CH3]),84.7
C-C,C#CN[CH]COC + O=[C]O,84.4
C-O,C#CNC([C]=O)COC + hydroxyl radical ([OH]),109.6
C-H,[C]#CNC(COC)C(=O)O + hydrogen atom ([H]),115.1
N-H,C#C[N]C(COC)C(=O)O + hydrogen atom ([H]),86.6
C-H,C#CN[C](COC)C(=O)O + hydrogen atom ([H]),82.7
C-H,C#CNC([CH]OC)C(=O)O + hydrogen atom ([H]),96.2
C-H,C#CNC(CO[CH2])C(=O)O + hydrogen atom ([H]),98.0
O-H,C#CNC(COC)C([O])=O + hydrogen atom ([H]),110.1

### C=C(C)NC(CC(C)=O)C(=O)O

bond,radicals formed,bond dissociation enthalpy (kcal/mol)
C-C,C=[C]NC(CC(C)=O)C(=O)O + methyl radical ([CH3]),100.5
C-N,C=[C]C + CC(=O)CC([NH])C(=O)O,100.5
C-N,C=C(C)[NH] + CC(=O)C[CH]C(=O)O,68.7
C-C,C=C(C)N[CH]C(=O)O + [CH2]C(C)=O,65.0
C-C,[CH2]C(NC(=C)C)C(=O)O + acetyl radical (C[C]=O),86.1
C-C,C=C(C)NC(C[C]=O)C(=O)O + methyl radical ([CH3]),86.8
C-C,C=C(C)N[CH]CC(C)=O + O=[C]O,85.0
C-O,C=C(C)NC([C]=O)CC(C)=O + hydroxyl radical ([OH]),110.5
C-H,[CH]=C(C)NC(CC(C)=O)C(=O)O + hydrogen atom ([H]),112.8
C-H,[CH2]C(=C)NC(CC(C)=O)C(=O)O + hydrogen atom ([H]),91.8
N-H,C=C(C)[N]C(CC(C)=O)C(=O)O + hydrogen atom ([H]),90.3
C-H,C=C(C)N[C](CC(C)=O)C(=O)O + hydrogen atom ([H]),83.6
C-H,C=C(C)NC([CH]C(C)=O)C(=O)O + hydrogen atom ([H]),91.9
C-H,[CH2]C(=O)CC(NC(=C)C)C(=O)O + hydrogen atom ([H]),96.3

### C=C(C)NC(Cl)C(=O)O

bond,radicals formed,bond dissociation enthalpy (kcal/mol)
C-C,C=[C]NC(Cl)C(=O)O + methyl radical ([CH3]),101.6
C-N,C=[C]C + [NH]C(Cl)C(=O)O,103.8
C-N,C=C(C)[NH] + O=C(O)[CH]Cl,69.0
C-Cl,C=C(C)N[CH]C(=O)O + chlorine atom ([Cl]),63.3
C-C,C=C(C)N[CH]Cl + O=[C]O,84.9
C-O,C=C(C)NC(Cl)[C]=O + hydroxyl radical ([OH]),110.7
C-H,[CH]=C(C)NC(Cl)C(=O)O + hydrogen atom ([H]),113.6
C-H,[CH2]C(=C)NC(Cl)C(=O)O + hydrogen atom ([H]),90.7
N-H,C=C(C)[N]C(Cl)C(=O)O + hydrogen atom ([H]),93.7
C-H,C=C(C)N[C](Cl)C(=O)O + hydrogen atom ([H]),86.8
O-H,C=C(C)NC(Cl)C([O])=O + hydrogen atom ([H]),112.5

### C=CC(NC(F)F)C(=O)O

bond,radicals formed,bond dissociation enthalpy (kcal/mol)
C-C,vinyl radical ([CH]=C) + O=C(O)[CH]NC(F)F,83.3
C-N,C=C[CH]C(=O)O + [NH]C(F)F,70.0
C-N,C=CC([NH])C(=O)O + F[CH]F,97.0
C-F,C=CC(N[CH]F)C(=O)O + fluorine atom ([F]),120.7
C-C,C=C[CH]NC(F)F + O=[C]O,71.2
C-O,C=CC([C]=O)NC(F)F + hydroxyl radical ([OH]),110.4
C-H,[CH]=CC(NC(F)F)C(=O)O + hydrogen atom ([H]),112.4
C-H,C=[C]C(NC(F)F)C(=O)O + hydrogen atom ([H]),110.9
C-H,C=C[C](NC(F)F)C(=O)O + hydrogen atom ([H]),74.7
N-H,C=CC([N]C(F)F)C(=O)O + hydrogen atom ([H]),104.9
C-H,C=CC(N[C](F)F)C(=O)O + hydrogen atom ([H]),100.6

### C=CC(NS(C)=O)C(=O)O

bond,radicals formed,bond dissociation enthalpy (kcal/mol)
C-C,vinyl radical ([CH]=C) + CS(=O)N[CH]C(=O)O,85.1
C-N,C=C[CH]C(=O)O + CS([NH])=O,57.2
N-S,C=CC([NH])C(=O)O + C[S]=O,57.3
C-S,C=CC(N[S]=O)C(=O)O + methyl radical ([CH3]),55.9
C-C,C=C[CH]NS(C)=O + O=[C]O,72.8
C-O,C=CC([C]=O)NS(C)=O + hydroxyl radical ([OH]),111.0
C-H,[CH]=CC(NS(C)=O)C(=O)O + hydrogen atom ([H]),111.8
C-H,C=[C]C(NS(C)=O)C(=O)O + hydrogen atom ([H]),110.9
C-H,C=C[C](NS(C)=O)C(=O)O + hydrogen atom ([H]),77.1
N-H,C=CC([N]S(C)=O)C(=O)O + hydrogen atom ([H]),94.0
C-H,[CH2]S(=O)NC(C=C)C(=O)O + hydrogen atom ([H]),102.1

### C=CCC(N)C(=O)O

bond,radicals formed,bond dissociation enthalpy (kcal/mol)
C-C,vinyl radical ([CH]=C) + [CH2]C(N)C(=O)O,102.3
C-C,allyl radical ([CH2]C=C) + N[CH]C(=O)O,56.7
C-N,C=CC[CH]C(=O)O + amino radical ([NH2]),81.8
C-C,C=CC[CH]N + O=[C]O,85.8
C-O,C=CCC(N)[C]=O + hydroxyl radical ([OH]),109.1
C-H,[CH]=CCC(N)C(=O)O + hydrogen atom ([H]),111.8
C-H,C=[C]CC(N)C(=O)O + hydrogen atom ([H]),108.6
C-H,C=C[CH]C(N)C(=O)O + hydrogen atom ([H]),88.4
C-H,C=CC[C](N)C(=O)O + hydrogen atom ([H]),79.1
N-H,C=CCC([NH])C(=O)O + hydrogen atom ([H]),102.2

### C=CCC(Nc1ccncc1)C(=O)O

bond,radicals formed,bond dissociation enthalpy (kcal/mol)
C-C,vinyl radical ([CH]=C) + [CH2]C(Nc1ccncc1)C(=O)O,101.6
C-C,allyl radical ([CH2]C=C) + O=C(O)[CH]Nc1ccncc1,55.6
C-N,C=CC[CH]C(=O)O + [NH]c1ccncc1,72.8
C-N,C=CCC([NH])C(=O)O + [c]1ccncc1,103.3
C-C,C=CC[CH]Nc1ccncc1 + O=[C]O,83.0
C-O,C=CCC([C]=O)Nc1ccncc1 + hydroxyl radical ([OH]),109.1
C-H,[CH]=CCC(Nc1ccncc1)C(=O)O + hydrogen atom ([H]),111.8
C-H,C=[C]CC(Nc1ccncc1)C(=O)O + hydrogen atom ([H]),109.0
C-H,C=C[CH]C(Nc1ccncc1)C(=O)O + hydrogen atom ([H]),86.7
C-H,C=CC[C](Nc1ccncc1)C(=O)O + hydrogen atom ([H]),83.5
N-H,C=CCC([N]c1ccncc1)C(=O)O + hydrogen atom ([H]),96.2
C-H,C=CCC(Nc1[c]cncc1)C(=O)O + hydrogen atom ([H]),112.7
C-H,C=CCC(Nc1c[c]ncc1)C(=O)O + hydrogen atom ([H]),107.0

### C=CCNC(C#CC)C(=O)O

bond,radicals formed,bond dissociation enthalpy (kcal/mol)
C-C,vinyl radical ([CH]=C) + [CH2]NC(C#CC)C(=O)O,94.8
C-N,allyl radical ([CH2]C=C) + CC#CC([NH])C(=O)O,70.8
C-N,C=CC[NH] + CC#C[CH]C(=O)O,67.0
C-C,C=CCN[CH]C(=O)O + [C]#CC,100.7
C-C,[C]#CC(NCC=C)C(=O)O + methyl radical ([CH3]),126.4
C-C,C=CCN[CH]C#CC + O=[C]O,72.4
C-O,C=CCNC([C]=O)C#CC + hydroxyl radical ([OH]),108.6
C-H,[CH]=CCNC(C#CC)C(=O)O + hydrogen atom ([H]),111.6
C-H,C=[C]CNC(C#CC)C(=O)O + hydrogen atom ([H]),108.6
C-H,C=C[CH]NC(C#CC)C(=O)O + hydrogen atom ([H]),79.9
N-H,C=CC[N]C(C#CC)C(=O)O + hydrogen atom ([H]),97.6
C-H,C=CCN[C](C#CC)C(=O)O + hydrogen atom ([H]),70.0
C-H,[CH2]C#CC(NCC=C)C(=O)O + hydrogen atom ([H]),91.5